**Dissociation curves of NCO[SiH2]CF and benzonitrile, N#Cc1ccccc1, Si···C (computed, isolated molecules, molecules kept rigid in the shapes that they have in contact, zero with the same shapes far apart, ±0.4 kJ/mol)**

distance (Å): energy (kJ/mol)
3.37: -17
3.57: -27
3.77: -29
3.97: -28
4.17: -25
4.47: -20
4.77: -15
5.27: -10
5.77: -7
6.77: -3
7.77: -2
9.77: -1